# Bond lengths and angles (calculated, isolated molecules, atoms numbered as in the SMILES, hydrogens last)

## CCO[C@H]1COC[C@H]2CO[C@H](Cl)C[C@@]21[C@H](O)c1nnc[nH]1

bond: length (Å)
C1-C2: 1.509
C2-O3: 1.423
O3-C4: 1.424
C4-C5: 1.531
C5-O6: 1.410
O6-C7: 1.421
C7-C8: 1.518
C8-C9: 1.531
C9-O10: 1.427
O10-C11: 1.379
C11-Cl12: 1.826
C11-C13: 1.539
C13-C14: 1.535
C14-C15: 1.575
C15-O16: 1.406
C15-C17: 1.498
C17:N18: 1.307
N18:N19: 1.385
N19:C20: 1.305
C20:N21: 1.361
C14-C4: 1.536
N21:C17: 1.357
C14-C8: 1.540

angle: value (degrees)
C1-C2-O3: 107.9
C2-O3-C4: 114.0
O3-C4-C5: 110.4
O3-C4-C14: 109.6
C5-C4-C14: 111.7
C4-C5-O6: 111.9
C5-O6-C7: 111.3
O6-C7-C8: 109.6
C7-C8-C9: 113.9
C7-C8-C14: 112.1
C9-C8-C14: 111.8
C8-C9-O10: 112.5
C9-O10-C11: 115.8
O10-C11-Cl12: 110.5

## NC[C@H]1CCC[C@H](S)N1

bond: length (Å)
N1-C2: 1.466
C2-C3: 1.521
C3-C4: 1.528
C4-C5: 1.525
C5-C6: 1.524
C6-C7: 1.531
C7-S8: 1.833
C7-N9: 1.449
N9-C3: 1.460

angle: value (degrees)
N1-C2-C3: 110.8
C2-C3-C4: 112.3
C2-C3-N9: 107.9
C4-C3-N9: 113.0
C3-C4-C5: 110.6
C4-C5-C6: 109.8
C5-C6-C7: 111.6
C6-C7-S8: 107.8
C6-C7-N9: 114.5
S8-C7-N9: 110.7
C7-N9-C3: 115.2